## Conformers, computed (isolated molecules, atoms numbered as in the SMILES, hydrogens last, ±0.004 eV)

### C=CO[C@H](/C=C/COC)CCl

| conformer | shape | ΔE (eV) |
| --- | --- | --- |
| 1 | C1-C2-O3-C4 1°; C2-O3-C4-C5 -78°; O3-C4-C5-C6 133°; C5-C6-C7-O8 -125°; C6-C7-O8-C9 69° | 0.000 |
| 2 | C1-C2-O3-C4 6°; C2-O3-C4-C5 -81°; O3-C4-C5-C6 -12°; C5-C6-C7-O8 -124°; C6-C7-O8-C9 67° | 0.006 |
| 3 | C1-C2-O3-C4 8°; C2-O3-C4-C5 -81°; O3-C4-C5-C6 -9°; C5-C6-C7-O8 9°; C6-C7-O8-C9 82° | 0.025 |
| 4 | C1-C2-O3-C4 2°; C2-O3-C4-C5 -79°; O3-C4-C5-C6 136°; C5-C6-C7-O8 -125°; C6-C7-O8-C9 -177° | 0.027 |
| 5 | C1-C2-O3-C4 7°; C2-O3-C4-C5 -82°; O3-C4-C5-C6 -7°; C5-C6-C7-O8 124°; C6-C7-O8-C9 177° | 0.031 |

### C=CO[C@H](/C=C\COC)CCl

| conformer | shape | ΔE (eV) |
| --- | --- | --- |
| 1 | C1-C2-O3-C4 3°; C2-O3-C4-C5 -76°; O3-C4-C5-C6 164°; C5-C6-C7-O8 94°; C6-C7-O8-C9 178° | 0.000 |
| 2 | C1-C2-O3-C4 2°; C2-O3-C4-C5 -77°; O3-C4-C5-C6 156°; C5-C6-C7-O8 -135°; C6-C7-O8-C9 69° | 0.001 |
| 3 | C1-C2-O3-C4 0°; C2-O3-C4-C5 -75°; O3-C4-C5-C6 149°; C5-C6-C7-O8 14°; C6-C7-O8-C9 180° | 0.013 |
| 4 | C1-C2-O3-C4 1°; C2-O3-C4-C5 -75°; O3-C4-C5-C6 152°; C5-C6-C7-O8 -137°; C6-C7-O8-C9 69° | 0.041 |
| 5 | C1-C2-O3-C4 2°; C2-O3-C4-C5 -75°; O3-C4-C5-C6 139°; C5-C6-C7-O8 -111°; C6-C7-O8-C9 -175° | 0.045 |

### C=CO[C@H](/C=C/COC)COC

| conformer | shape | ΔE (eV) |
| --- | --- | --- |
| 1 | C1-C2-O3-C4 8°; C2-O3-C4-C5 -82°; O3-C4-C5-C6 -7°; C5-C6-C7-O8 1°; C6-C7-O8-C9 180° | 0.000 |
| 2 | C1-C2-O3-C4 6°; C2-O3-C4-C5 -80°; O3-C4-C5-C6 -12°; C5-C6-C7-O8 -124°; C6-C7-O8-C9 67° | 0.006 |
| 3 | C1-C2-O3-C4 9°; C2-O3-C4-C5 -82°; O3-C4-C5-C6 -8°; C5-C6-C7-O8 -124°; C6-C7-O8-C9 -177° | 0.042 |
| 4 | C1-C2-O3-C4 1°; C2-O3-C4-C5 -77°; O3-C4-C5-C6 136°; C5-C6-C7-O8 -12°; C6-C7-O8-C9 -80° | 0.044 |
| 5 | C1-C2-O3-C4 -163°; C2-O3-C4-C5 -158°; O3-C4-C5-C6 4°; C5-C6-C7-O8 1°; C6-C7-O8-C9 -180° | 0.064 |

### C=CO[C@H](/C=C\COC)COC

| conformer | shape | ΔE (eV) |
| --- | --- | --- |
| 1 | C1-C2-O3-C4 174°; C2-O3-C4-C5 -68°; O3-C4-C5-C6 151°; C5-C6-C7-O8 -137°; C6-C7-O8-C9 -177° | 0.000 |
| 2 | C1-C2-O3-C4 180°; C2-O3-C4-C5 -68°; O3-C4-C5-C6 147°; C5-C6-C7-O8 -129°; C6-C7-O8-C9 70° | 0.000 |
| 3 | C1-C2-O3-C4 4°; C2-O3-C4-C5 -75°; O3-C4-C5-C6 -28°; C5-C6-C7-O8 -162°; C6-C7-O8-C9 180° | 0.001 |
| 4 | C1-C2-O3-C4 2°; C2-O3-C4-C5 -78°; O3-C4-C5-C6 141°; C5-C6-C7-O8 126°; C6-C7-O8-C9 -70° | 0.012 |
| 5 | C1-C2-O3-C4 -1°; C2-O3-C4-C5 -79°; O3-C4-C5-C6 130°; C5-C6-C7-O8 14°; C6-C7-O8-C9 180° | 0.020 |